Isomers (computed, gas phase, 298.15 K)

C15H18N4O2 (±0.013 eV)

isomer: relative enthalpy (eV)
- CC(=O)N[C@H]1CCC[C@H](Oc2cnc3ccncc3n2)C1: 0.000
- CC(=O)N[C@H]1CCC[C@@H](Oc2cnc3ccncc3n2)C1: 0.001

C14H16NO3P (±0.04 eV)

- COC(=O)c1ccc2c(NO)ccc(P(C)C)c2c1: 0.000
- COC#Cc1cc(P(C)C)cc(C=O)c1NC(C)=O: 1.102

C10H11NS (±0.01 eV)

- N[C@@H]1C=C[C@H](c2cccs2)C=C1: 0.000
- N[C@@H]1C=C[C@@H](c2cccs2)C=C1: 0.003

C13H20N4O4S (±0.04 eV)

- COC(=O)n1cnc2c1[C@H](S(=O)(=O)[C@@H]1CCCCN1)CCN2: 0.000
- CO[C@H]1CC[C@H](NC(=O)N[C@H]2CCc3nonc3[C@H]2OC)S1: 2.105
- N[C@H](/C(=N\O)S(=O)(=O)Nc1cccnc1)[C@H]1CCCCOC1: 2.631